# Reaction thermochemistry (calculated, isolated molecules, 298.15 K, from a machine-learned potential, ±0.03 eV)

{"reaction": "NC(=O)N1CCC(S)CC1 → N#CN1CCC(S)CC1 + O (water)", "reaction_enthalpy_ev": 1.278, "delta_g_ev": 0.765}
{"reaction": "N#CN1CCCCC1Cl + Cl (hydrogen chloride) → N#CN1CCCCC1 + ClCl (chlorine)", "reaction_enthalpy_ev": 1.398, "delta_g_ev": 1.369}
{"reaction": "NC(=O)C1CCN(C(=O)O)CC1Cl + Cl (hydrogen chloride) → NC(=O)C1CCN(C(=O)O)CC1 + ClCl (chlorine)", "reaction_enthalpy_ev": 1.362, "delta_g_ev": 1.318}
{"reaction": "N (ammonia) + NC(=O)C1CCN(C(=O)O)CC1 → NC(=O)C1CCN(C(N)=O)CC1 + O (water)", "reaction_enthalpy_ev": 0.079, "delta_g_ev": 0.066}
{"reaction": "CN1CCC(C(N)=O)CC1 + Cc1ccccc1 (toluene) → NC(=O)C1CCN(Cc2ccccc2)CC1 + C (methane)", "reaction_enthalpy_ev": -0.187, "delta_g_ev": -0.045}
{"reaction": "CC1CCN(Cl)CC1 + NC=O (formamide) → NC(=O)C1CCN(Cl)CC1 + C (methane)", "reaction_enthalpy_ev": -0.373, "delta_g_ev": -0.306}